Deprotonation enthalpies (computed, isolated molecules, 298.15 K, ±2 kJ/mol)

O=C(O)c1ncccc1Br:

ion formed: atom | deprotonation enthalpy (kJ/mol)
O=C([O-])c1ncccc1Br: O | 1415

O=C(O)c1ncccc1Cc1ccccc1:

O=C([O-])c1ncccc1Cc1ccccc1: O | 1421

O=Cc1cccnc1C(=O)O:

O=Cc1cccnc1C(=O)[O-]: O | 1400